Bond lengths and angles of CC[C@H](F)CCO, computed (gas phase, atoms numbered as in the SMILES, hydrogens last)

bond,length (Å)
C1-C2,1.521
C2-C3,1.510
C3-F4,1.411
C3-C5,1.512
C5-C6,1.521
C6-O7,1.414
C1-H8,1.088
C1-H9,1.088
C1-H10,1.090
C2-H11,1.092
C2-H12,1.092
C3-H13,1.094
C5-H14,1.093
C5-H15,1.092
C6-H16,1.088
C6-H17,1.096
O7-H18,0.960

angle,value (degrees)
C1-C2-C3,112.9
C2-C3-F4,108.1
C2-C3-C5,114.0
F4-C3-C5,108.6
C3-C5-C6,113.6
C5-C6-O7,113.2